# Conformers, computed (isolated molecules, atoms numbered as in the SMILES, hydrogens last, from a machine-learned potential, ±0.1 kcal/mol)

## O=C(O[C@@H]1CCCCOC[C@H]1F)c1ccc2ncccc2c1

conformer  shape                                                  ΔE (kcal/mol)
1          O1-C2-O3-C4 1°; C2-O3-C4-C5 -85°; O1-C2-C13-C14 3°     0.00
2          O1-C2-O3-C4 0°; C2-O3-C4-C5 -86°; O1-C2-C13-C14 -178°  0.02
3          O1-C2-O3-C4 1°; C2-O3-C4-C5 -84°; O1-C2-C13-C14 4°     0.30
4          O1-C2-O3-C4 2°; C2-O3-C4-C5 -86°; O1-C2-C13-C14 -177°  0.65

## BrC/C=N/Cc1ccccc1

conformer  shape                                                   ΔE (kcal/mol)
1          Br1-C2-C3-N4 120°; C3-N4-C5-C6 -120°; N4-C5-C6-C7 120°  0.00
2          Br1-C2-C3-N4 120°; C3-N4-C5-C6 118°; N4-C5-C6-C7 71°    0.13
3          Br1-C2-C3-N4 120°; C3-N4-C5-C6 124°; N4-C5-C6-C7 44°    0.14
4          Br1-C2-C3-N4 -120°; C3-N4-C5-C6 123°; N4-C5-C6-C7 -32°  0.40

## BrC/C=N\Cc1ccccc1

conformer  shape                                                   ΔE (kcal/mol)
1          Br1-C2-C3-N4 91°; C3-N4-C5-C6 92°; N4-C5-C6-C7 48°      0.00
2          Br1-C2-C3-N4 107°; C3-N4-C5-C6 81°; N4-C5-C6-C7 36°     0.07
3          Br1-C2-C3-N4 -116°; C3-N4-C5-C6 73°; N4-C5-C6-C7 -143°  0.43
4          Br1-C2-C3-N4 -129°; C3-N4-C5-C6 84°; N4-C5-C6-C7 172°   0.56

## CN[C@@H]1CO[C@@]23OC[C@@]2(Oc2cnco2)SC[C@H]13

conformer  shape                                                      ΔE (kcal/mol)
1          C1-N2-C3-C4 175°; C8-C9-O10-C11 106°; C9-O10-C11-C12 138°  0.00
2          C1-N2-C3-C4 176°; C8-C9-O10-C11 84°; C9-O10-C11-C12 1°     0.28
3          C1-N2-C3-C4 -69°; C8-C9-O10-C11 105°; C9-O10-C11-C12 138°  0.83
4          C1-N2-C3-C4 -69°; C8-C9-O10-C11 85°; C9-O10-C11-C12 -5°    1.21
5          C1-N2-C3-C4 177°; C8-C9-O10-C11 83°; C9-O10-C11-C12 0°     2.52